Distorted molecules: calculated positions (Å) and forces (eV/Å, ±0.009); atoms in the order of the SMILES, hydrogens last

C=C[C@@H](C[C@H](C=C)C(N)=O)SC

Energy above the relaxed shape: 1.549 eV

C1: at (-2.086, -2.918, -0.245); force (-3.628, 1.482, 0.309)
C2: at (-1.987, -1.647, 0.053); force (-2.205, 2.926, -0.062)
C3: at (-0.744, -0.863, 0.227); force (1.789, -0.397, 0.906)
C4: at (-0.636, 0.414, -0.647); force (-3.390, -0.697, 1.210)
C5: at (0.620, 1.225, -0.519); force (-0.824, 0.400, 2.628)
C6: at (0.544, 2.429, -1.379); force (-0.382, 0.114, 0.728)
C7: at (0.530, 3.648, -0.871); force (-0.038, 2.071, -1.098)
C8: at (1.781, 0.419, -0.910); force (4.472, -0.641, -0.543)
N9: at (3.053, 0.892, -0.559); force (-3.247, 1.328, 1.120)
O10: at (1.809, -0.583, -1.589); force (-1.545, -0.830, -0.422)
S11: at (-0.636, -0.466, 2.066); force (-0.494, 3.575, -2.205)
C12: at (-0.399, -1.979, 2.728); force (-1.259, -1.561, 3.905)
H13: at (-1.268, -3.430, -0.422); force (3.762, -2.825, -0.746)
H14: at (-3.066, -3.342, -0.399); force (0.087, -0.265, 0.069)
H15: at (-2.972, -1.029, 0.148); force (1.837, -1.037, 0.004)
H16: at (0.169, -1.489, 0.034); force (-0.890, 0.341, 0.053)
H17: at (-1.574, 1.020, -0.354); force (1.536, -0.403, -0.422)
H18: at (-0.897, 0.025, -1.635); force (0.652, 0.421, -0.282)
H19: at (0.715, 1.548, 0.626); force (0.002, -0.622, -2.386)
H20: at (0.333, 2.266, -2.411); force (0.212, -0.102, -0.694)
H21: at (0.433, 4.515, -1.607); force (0.082, -1.113, 1.430)
H22: at (0.610, 3.846, 0.204); force (0.060, -0.029, -0.535)
H23: at (3.838, 0.427, -0.924); force (0.788, -0.221, -0.326)
H24: at (3.041, 1.797, -0.115); force (0.874, -0.186, -0.103)
H25: at (-0.358, -1.783, 3.871); force (-0.183, -0.338, -1.677)
H26: at (-1.263, -2.634, 2.575); force (0.480, -0.246, -0.140)
H27: at (0.536, -2.379, 2.519); force (1.450, -1.147, -0.721)

CO[C@@](O)(Cc1ccc(C)cc1)[C@@H]1CO1

Energy above the relaxed shape: 9.244 eV

C1: at (2.053, 3.727, 0.461); force (19.658, -8.834, -8.126)
O2: at (2.185, 2.323, 0.713); force (2.189, 3.888, 0.637)
C3: at (1.240, 1.619, 0.127); force (-3.944, -4.175, 3.252)
O4: at (1.055, 1.671, -1.187); force (1.877, -0.988, -2.049)
C5: at (1.581, 0.121, 0.675); force (3.998, 2.519, -5.094)
C6: at (0.672, -0.896, 0.261); force (-1.213, -2.544, -4.693)
C7: at (0.355, -1.405, -1.232); force (4.769, 3.609, 4.390)
C8: at (-0.381, -2.450, -1.465); force (-3.063, -0.383, 6.485)
C9: at (-1.358, -2.941, -0.345); force (3.214, 2.999, -1.294)
C10: at (-2.245, -3.972, -0.897); force (-6.958, 7.042, 3.327)
C11: at (-1.261, -2.298, 0.930); force (0.813, -3.874, -2.766)
C12: at (-0.028, -1.530, 1.179); force (-4.619, -1.710, -1.102)
C13: at (-0.142, 1.974, 0.733); force (1.149, 2.273, 4.093)
C14: at (-1.415, 1.538, 0.262); force (1.480, 0.154, -2.998)
O15: at (-0.963, 2.973, -0.047); force (0.315, -2.226, 1.559)
H16: at (2.920, 4.337, 0.757); force (-0.227, -0.994, 0.572)
H17: at (1.361, 4.148, 0.570); force (-18.572, 9.715, 3.974)
H18: at (2.180, 3.976, -0.874); force (-0.282, -1.035, 3.485)
H19: at (0.406, 2.342, -1.267); force (-1.263, 1.320, -0.927)
H20: at (2.678, 0.067, 0.002); force (-2.663, -0.343, 2.172)
H21: at (1.780, 0.082, 1.709); force (0.293, 0.352, 1.050)
H22: at (1.069, -0.965, -1.912); force (-0.448, 0.172, -0.648)
H23: at (-0.666, -2.568, -2.392); force (-1.098, -1.704, -4.818)
H24: at (-2.782, -3.614, -1.799); force (0.956, -1.018, 0.127)
H25: at (-3.229, -3.803, -0.029); force (2.342, -1.266, -2.335)
H26: at (-1.848, -4.833, -0.735); force (1.933, -5.785, 0.009)
H27: at (-1.899, -2.822, 1.711); force (0.917, 1.360, -0.599)
H28: at (-0.182, -1.159, 2.089); force (0.909, 1.595, 4.160)
H29: at (0.053, 2.231, 1.936); force (-0.973, -0.456, -3.199)
H30: at (-2.266, 1.375, 0.894); force (-0.218, 0.156, -0.033)
H31: at (-1.223, 0.984, -0.710); force (-1.274, 0.184, 1.386)